## Proton affinities of CCC1COC(S(C)(=O)=O)C1, calculated (gas phase, 298.15 K, machine-learned potential, ±2 kJ/mol)

ion formed	atom	proton affinity (kJ/mol)
CCC1COC(S(C)(=O)=[OH+])C1	O	832.0
CCC1C[OH+]C(S(C)(=O)=O)C1	O	820.0